Calculated reaction energies (isolated molecules, 298.15 K, ±0.6 kcal/mol)

reaction                                                           type                                  heat of reaction (kcal/mol)
CC#CC1C(=O)NC(=O)C1Cl + [H][H] (hydrogen) ⇌ CC=CC1C(=O)NC(=O)C1Cl  hydrogenation of the C#C bond to C=C  -41.4